Computed geometry (gas phase, Å, at the energy minimum)

28
C12H14N2
C 2.6955 2.1460 -2.1874
C 0.1606 -0.4555 0.3920
H 2.6584 3.6818 -3.6879
H -1.1455 2.0555 -2.5541
C -1.2273 -2.0534 1.9543
C 0.6862 2.9632 -3.2232
N -1.9413 -0.7717 -0.0627
H 0.8277 -2.1969 2.6071
H 3.7712 2.1613 -2.0818
C 0.5502 1.2288 -1.5450
C -1.7244 -1.2585 3.1638
C 0.0141 -2.8607 2.3138
C -0.0700 2.0868 -2.4571
H -2.0162 -2.7495 1.6531
C -0.9633 -1.1412 0.7978
H 2.4357 0.6009 -0.7279
C 2.0716 2.9984 -3.0907
H -2.8926 -1.0900 -0.0736
C -0.2490 0.3070 -0.7289
N -1.5376 0.1033 -0.9999
H -1.9759 -1.9292 3.9850
H -2.6064 -0.6689 2.9172
H -0.1957 -3.5213 3.1541
H 1.1338 -0.4896 0.8479
H -0.9476 -0.5736 3.5041
C 1.9397 1.2673 -1.4201
H 0.3541 -3.4635 1.4736
H 0.1940 3.6231 -3.9237
SMILES: CC(C)c1cc(-c2ccccc2)n[nH]1